## Isomers (calculated, isolated molecules, 298.15 K)

### C19H26N2S (±0.9 kcal/mol)

isomer: relative enthalpy (kcal/mol)
CC(C)(C)c1cc(CCC[C@H]2CNCc3ccccc32)ns1: 0.0
CC(C)(C)c1cnccc1CCCc1cc2c(s1)NCCC2: 8.7
c1ccc(SC2(/N=N/[C@H]3CCC[C@@H]4CCC[C@@H]4C3)CC2)cc1: 51.8

### C7H11NO4S (±0.2 kcal/mol)

C[S@](=O)[C@@H]1C(=O)NC(=O)[C@H]1CCO: 0.0
C[S@](=O)[C@H]1C(=O)NC(=O)[C@@H]1CCO: 1.9
C[S@](=O)[C@H]1C(=O)NC(=O)[C@H]1CCO: 6.0
C[S@](=O)[C@@H]1C(=O)NC(=O)[C@@H]1CCO: 7.1

### C8H10O4S2 (±0.6 kcal/mol)

CS(=O)(=O)[C@H](Cc1cccs1)C(=O)O: 0.0
CS(=O)(=O)c1cccc(S(C)(=O)=O)c1: 17.5

### C11H13NS (±0.2 kcal/mol)

C=CCS/C=C/c1ccc(N)cc1: 0.0
C=CCS/C=C\c1ccc(N)cc1: 0.4

### C13H15N (±0.2 kcal/mol)

C=C(/C=C/c1ccncc1)C1CCC1: 0.0
C=C(/C=C\c1ccncc1)C1CCC1: 5.0

### C7H12O3Si (±0.2 kcal/mol)

C=C[C@H](O/C=C/[SiH3])OC(C)=O: 0.0
C=C[C@H](O/C=C\[SiH3])OC(C)=O: 0.8